# Conformers of O=C(Oc1nn[nH]n1)[C@]12C[C@H]([N+](=O)[O-])[C@@H](O)C[C@H]1CCCO2, calculated (gas phase, atoms numbered as in the SMILES, hydrogens last, from a machine-learned potential, ±0.1 kcal/mol)

{"conformer": "1", "shape": "O1-C2-O3-C4 6°; C2-O3-C4-N5 83°; O1-C2-C9-C10 97°; C10-C11-N12-O13 66°; C11-C15-O16-H28 -71°; C2 on C9 equatorial; O22 on C9 axial; N12 on C11 equatorial; O16 on C15 equatorial; C19 on C18 equatorial; C2 on C9 axial; C10 on C9 equatorial; C17 on C18 axial; hydrogen bond O16-H···O14 2.19 Å", "relative_energy_kcal_per_mol": 0.00}
{"conformer": "2", "shape": "O1-C2-O3-C4 -4°; C2-O3-C4-N5 -85°; O1-C2-C9-C10 -102°; C10-C11-N12-O13 170°; C11-C15-O16-H28 -41°; C2 on C9 equatorial; O22 on C9 axial; N12 on C11 equatorial; O16 on C15 equatorial; C19 on C18 equatorial; C2 on C9 axial; C10 on C9 equatorial; C17 on C18 axial; hydrogen bond O16-H···O13 1.99 Å", "relative_energy_kcal_per_mol": 1.12}
{"conformer": "3", "shape": "O1-C2-O3-C4 -1°; C2-O3-C4-N5 -93°; O1-C2-C9-C10 98°; C10-C11-N12-O13 -69°; C11-C15-O16-H28 -157°; C2 on C9 equatorial; O22 on C9 axial; N12 on C11 equatorial; O16 on C15 equatorial; C19 on C18 equatorial; C2 on C9 axial; C10 on C9 equatorial; C17 on C18 axial", "relative_energy_kcal_per_mol": 2.38}
{"conformer": "4", "shape": "O1-C2-O3-C4 -2°; C2-O3-C4-N5 -91°; O1-C2-C9-C10 -103°; C10-C11-N12-O13 109°; C11-C15-O16-H28 -164°; C2 on C9 equatorial; O22 on C9 axial; N12 on C11 equatorial; O16 on C15 equatorial; C19 on C18 equatorial; C2 on C9 axial; C10 on C9 equatorial; C17 on C18 axial", "relative_energy_kcal_per_mol": 2.41}
{"conformer": "5", "shape": "O1-C2-O3-C4 3°; C2-O3-C4-N5 93°; O1-C2-C9-C10 -98°; C10-C11-N12-O13 109°; C11-C15-O16-H28 -156°; C2 on C9 equatorial; O22 on C9 axial; N12 on C11 equatorial; O16 on C15 equatorial; C19 on C18 equatorial; C2 on C9 axial; C10 on C9 equatorial; C17 on C18 axial", "relative_energy_kcal_per_mol": 2.83}